Calculated proton affinities of O=C(Cc1ccccc1)OCc1ccccc1 (isolated molecules, 298.15 K, from a machine-learned potential, ±3 kJ/mol)

ion formed	atom	proton affinity (kJ/mol)
[OH+]=C(Cc1ccccc1)OCc1ccccc1	O	872.4
O=C(Cc1ccccc1)[OH+]Cc1ccccc1	O	808.0